Computed effects of one substituent (gas phase, 298.15 K, ±0.5 kcal/mol):

**Bond dissociation enthalpy**

| substituent | molecule | product | bond dissociation enthalpy (kcal/mol) |
| --- | --- | --- | --- |
| tert-butyl | C#Cc1cnc(C(C)(C)C)cn1 | C#Cc1[c]nc(C(C)(C)C)cn1 + [H] | 107.3 |
| dimethylamino | C#Cc1cnc(N(C)C)cn1 | C#Cc1[c]nc(N(C)C)cn1 + [H] | 107.5 |
| isopropyl | C#Cc1cnc(C(C)C)cn1 | C#Cc1[c]nc(C(C)C)cn1 + [H] | 107.6 |
| vinyl | C#Cc1cnc(C=C)cn1 | C#Cc1[c]nc(C=C)cn1 + [H] | 107.6 |
| phenyl | C#Cc1cnc(-c2ccccc2)cn1 | C#Cc1[c]nc(-c2ccccc2)cn1 + [H] | 107.7 |
| ethyl | C#Cc1cnc(CC)cn1 | C#Cc1[c]nc(CC)cn1 + [H] | 107.7 |
| cyclopropyl | C#Cc1cnc(C2CC2)cn1 | C#Cc1[c]nc(C2CC2)cn1 + [H] | 107.8 |
| benzyl | C#Cc1cnc(Cc2ccccc2)cn1 | C#Cc1[c]nc(Cc2ccccc2)cn1 + [H] | 107.9 |
| ethynyl | C#Cc1cnc(C#C)cn1 | C#Cc1[c]nc(C#C)cn1 + [H] | 108.1 |
| H | C#Cc1cnccn1 | C#Cc1[c]nccn1 + [H] | 108.1 |
| methoxycarbonyl | C#Cc1cnc(C(=O)OC)cn1 | C#Cc1[c]nc(C(=O)OC)cn1 + [H] | 108.2 |
| amino | C#Cc1cnc(N)cn1 | C#Cc1[c]nc(N)cn1 + [H] | 108.4 |
| acetyl | C#Cc1cnc(C(C)=O)cn1 | C#Cc1[c]nc(C(C)=O)cn1 + [H] | 108.5 |
| methylthio | C#Cc1cnc(SC)cn1 | C#Cc1[c]nc(SC)cn1 + [H] | 108.5 |
| acetamido | C#Cc1cnc(NC(C)=O)cn1 | C#Cc1[c]nc(NC(C)=O)cn1 + [H] | 108.7 |
| mercapto | C#Cc1cnc(S)cn1 | C#Cc1[c]nc(S)cn1 + [H] | 108.7 |
| formyl | C#Cc1cnc(C=O)cn1 | C#Cc1[c]nc(C=O)cn1 + [H] | 108.8 |
| methoxy | C#Cc1cnc(OC)cn1 | C#Cc1[c]nc(OC)cn1 + [H] | 108.8 |
| carbamoyl | C#Cc1cnc(C(N)=O)cn1 | C#Cc1[c]nc(C(N)=O)cn1 + [H] | 108.9 |
| cyano | C#Cc1cnc(C#N)cn1 | C#Cc1[c]nc(C#N)cn1 + [H] | 109.0 |
| trifluoromethyl | C#Cc1cnc(C(F)(F)F)cn1 | C#Cc1[c]nc(C(F)(F)F)cn1 + [H] | 109.1 |
| acetoxy | C#Cc1cnc(OC(C)=O)cn1 | C#Cc1[c]nc(OC(C)=O)cn1 + [H] | 109.1 |
| bromo | C#Cc1cnc(Br)cn1 | C#Cc1[c]nc(Br)cn1 + [H] | 109.1 |
| chloro | C#Cc1cnc(Cl)cn1 | C#Cc1[c]nc(Cl)cn1 + [H] | 109.1 |
| hydroxymethyl | C#Cc1cnc(CO)cn1 | C#Cc1[c]nc(CO)cn1 + [H] | 109.3 |
| methylsulfonyl | C#Cc1cnc(S(C)(=O)=O)cn1 | C#Cc1[c]nc(S(C)(=O)=O)cn1 + [H] | 109.3 |
| hydroxy | C#Cc1cnc(O)cn1 | C#Cc1[c]nc(O)cn1 + [H] | 109.4 |
| fluoro | C#Cc1cnc(F)cn1 | C#Cc1[c]nc(F)cn1 + [H] | 109.6 |
| nitro | C#Cc1cnc([N+](=O)[O-])cn1 | C#Cc1[c]nc([N+](=O)[O-])cn1 + [H] | 109.7 |
| carboxy | C#Cc1cnc(C(=O)O)cn1 | C#Cc1[c]nc(C(=O)O)cn1 + [H] | 109.8 |

**Proton affinity**

| substituent | molecule | product | proton affinity (kcal/mol) |
| --- | --- | --- | --- |
| nitro | NC(=O)CSC[N+](=O)[O-] | NC(=O)C[SH+]C[N+](=O)[O-] | 187.4 |
| fluoro | NC(=O)CSCF | NC(=O)C[SH+]CF | 192.7 |
| chloro | NC(=O)CSCCl | NC(=O)C[SH+]CCl | 195.0 |
| methylsulfonyl | CS(=O)(=O)CSCC(N)=O | CS(=O)(=O)C[SH+]CC(N)=O | 195.4 |
| carboxy | NC(=O)CSCC(=O)O | NC(=O)C[SH+]CC(=O)O | 197.1 |
| hydroxy | NC(=O)CSCO | NC(=O)C[SH+]CO | 198.2 |
| formyl | NC(=O)CSCC=O | NC(=O)C[SH+]CC=O | 198.2 |
| mercapto | NC(=O)CSCS | NC(=O)C[SH+]CS | 200.5 |
| methoxy | COCSCC(N)=O | COC[SH+]CC(N)=O | 201.2 |
| methoxycarbonyl | COC(=O)CSCC(N)=O | COC(=O)C[SH+]CC(N)=O | 202.7 |
| acetamido | CC(=O)NCSCC(N)=O | CC(=O)NC[SH+]CC(N)=O | 203.2 |
| vinyl | C=CCSCC(N)=O | C=CC[SH+]CC(N)=O | 203.4 |
| acetyl | CC(=O)CSCC(N)=O | CC(=O)C[SH+]CC(N)=O | 203.7 |
| methylthio | CSCSCC(N)=O | CSC[SH+]CC(N)=O | 203.8 |
| hydroxymethyl | NC(=O)CSCCO | NC(=O)C[SH+]CCO | 204.3 |
| methyl | CCSCC(N)=O | CC[SH+]CC(N)=O | 205.4 |
| amino | NCSCC(N)=O | NC[SH+]CC(N)=O | 206.0 |
| ethyl | CCCSCC(N)=O | CCC[SH+]CC(N)=O | 206.3 |
| phenyl | NC(=O)CSCc1ccccc1 | NC(=O)C[SH+]Cc1ccccc1 | 206.6 |
| cyclopropyl | NC(=O)CSCC1CC1 | NC(=O)C[SH+]CC1CC1 | 206.7 |
| isopropyl | CC(C)CSCC(N)=O | CC(C)C[SH+]CC(N)=O | 206.8 |
| benzyl | NC(=O)CSCCc1ccccc1 | NC(=O)C[SH+]CCc1ccccc1 | 208.1 |
| tert-butyl | CC(C)(C)CSCC(N)=O | CC(C)(C)C[SH+]CC(N)=O | 208.2 |

| substituent | molecule | product | proton affinity (kcal/mol) |
| --- | --- | --- | --- |
| fluoro | O=C(CF)C[N+](=O)[O-] | O=[N+]([O-])CC(=[OH+])CF | 175.8 |
| chloro | O=C(CCl)C[N+](=O)[O-] | O=[N+]([O-])CC(=[OH+])CCl | 183.2 |
| hydroxy | O=C(CO)C[N+](=O)[O-] | O=[N+]([O-])CC(=[OH+])CO | 184.3 |
| bromo | O=C(CBr)C[N+](=O)[O-] | O=[N+]([O-])CC(=[OH+])CBr | 185.6 |
| methylsulfonyl | CS(=O)(=O)CC(=O)C[N+](=O)[O-] | CS(=O)(=O)CC(=[OH+])C[N+](=O)[O-] | 186.6 |
| ethynyl | C#CCC(=O)C[N+](=O)[O-] | C#CCC(=[OH+])C[N+](=O)[O-] | 186.9 |
| formyl | O=CCC(=O)C[N+](=O)[O-] | O=CCC(=[OH+])C[N+](=O)[O-] | 188.4 |
| H | CC(=O)C[N+](=O)[O-] | CC(=[OH+])C[N+](=O)[O-] | 188.9 |
| methyl | CCC(=O)C[N+](=O)[O-] | CCC(=[OH+])C[N+](=O)[O-] | 190.2 |
| mercapto | O=C(CS)C[N+](=O)[O-] | O=[N+]([O-])CC(=[OH+])CS | 190.4 |
| methoxy | COCC(=O)C[N+](=O)[O-] | COCC(=[OH+])C[N+](=O)[O-] | 191.2 |
| vinyl | C=CCC(=O)C[N+](=O)[O-] | C=CCC(=[OH+])C[N+](=O)[O-] | 191.8 |
| ethyl | CCCC(=O)C[N+](=O)[O-] | CCCC(=[OH+])C[N+](=O)[O-] | 192.0 |
| isopropyl | CC(C)CC(=O)C[N+](=O)[O-] | CC(C)CC(=[OH+])C[N+](=O)[O-] | 193.5 |
| cyclopropyl | O=C(CC1CC1)C[N+](=O)[O-] | O=[N+]([O-])CC(=[OH+])CC1CC1 | 193.7 |
| hydroxymethyl | O=C(CCO)C[N+](=O)[O-] | O=[N+]([O-])CC(=[OH+])CCO | 195.0 |
| phenyl | O=C(Cc1ccccc1)C[N+](=O)[O-] | O=[N+]([O-])CC(=[OH+])Cc1ccccc1 | 195.0 |
| tert-butyl | CC(C)(C)CC(=O)C[N+](=O)[O-] | CC(C)(C)CC(=[OH+])C[N+](=O)[O-] | 195.1 |
| methylthio | CSCC(=O)C[N+](=O)[O-] | CSCC(=[OH+])C[N+](=O)[O-] | 196.7 |
| benzyl | O=C(CCc1ccccc1)C[N+](=O)[O-] | O=[N+]([O-])CC(=[OH+])CCc1ccccc1 | 198.1 |